# Computed geometry (gas phase, Å, at the energy minimum)

## OCN1C=CNC=C1, C5H8N2O

Rotational constants (GHz): 4.404, 1.607, 1.356

16
OCN1C=CNC=C1
O 1.8215 1.7047 0.1644
C 1.0491 1.1654 1.2229
N 0.0170 0.2516 0.8178
C 0.4854 -1.0132 0.3754
C -0.1951 -1.7628 -0.4937
N -1.4415 -1.3495 -1.0152
C -1.6383 0.0515 -0.9233
C -0.9560 0.8016 -0.0591
H 2.1963 0.9738 -0.3337
H 0.5888 2.0225 1.7074
H 1.6843 0.6432 1.9409
H 1.3974 -1.3700 0.8293
H 0.1485 -2.7448 -0.7748
H -1.6197 -1.7102 -1.9386
H -2.4057 0.4750 -1.5496
H -1.1320 1.8612 0.0300

## C(=C/c1onc2c1CCO2)/c1nnn[nH]1, C8H7N5O2

Rotational constants (GHz): 2.087, 0.299, 0.263

22
C(=C/c1onc2c1CCO2)/c1nnn[nH]1
C -1.6130 -1.3459 1.3552
C -1.2352 -0.7976 0.1850
C -0.0810 -0.0101 -0.1729
O 0.8904 0.2600 0.7474
N 1.9205 1.0518 0.1709
C 1.4955 1.2015 -1.0491
C 0.2716 0.5730 -1.3447
C -0.0835 0.8925 -2.7586
C 1.2595 1.5067 -3.2419
O 2.0411 1.8742 -2.0654
C -1.0089 -1.3449 2.6720
N -1.5918 -1.9441 3.7000
N -0.7784 -1.7517 4.7591
N 0.2663 -1.0666 4.4203
N 0.1369 -0.8046 3.1157
H -2.5434 -1.8963 1.3583
H -1.9011 -0.9571 -0.6528
H -0.3572 0.0292 -3.3600
H -0.8930 1.6200 -2.8105
H 1.8439 0.7780 -3.8001
H 1.1349 2.4078 -3.8324
H 0.8259 -0.2756 2.6044